Calculated effects of one substituent (gas phase, 298.15 K, ±0.02 eV):

**Bond dissociation enthalpy**

substituent        molecule                              product                                        bond dissociation enthalpy (eV)
2-furyl            CN(Cc1ccco1)C(=O)CCCO                 CN([CH]c1ccco1)C(=O)CCCO + [H]                 3.638
4-nitrophenyl      CN(Cc1ccc([N+](=O)[O-])cc1)C(=O)CCCO  CN([CH]c1ccc([N+](=O)[O-])cc1)C(=O)CCCO + [H]  3.787
carboxy            CN(CC(=O)O)C(=O)CCCO                  CN([CH]C(=O)O)C(=O)CCCO + [H]                  3.810
dimethylphosphino  CN(CP(C)C)C(=O)CCCO                   CN([CH]P(C)C)C(=O)CCCO + [H]                   3.906
H                  CN(C)C(=O)CCCO                        [CH2]N(C)C(=O)CCCO + [H]                       4.017
methyl             CCN(C)C(=O)CCCO                       C[CH]N(C)C(=O)CCCO + [H]                       4.038

substituent      molecule                    product                              bond dissociation enthalpy (eV)
fluoro           CS(=O)(=O)COCF              [CH2]S(C)(=O)=O + [O]CF              3.650
nitro            CS(=O)(=O)COC[N+](=O)[O-]   [CH2]S(C)(=O)=O + [O]C[N+](=O)[O-]   3.687
chloro           CS(=O)(=O)COCCl             [CH2]S(C)(=O)=O + [O]CCl             3.729
bromo            CS(=O)(=O)COCBr             [CH2]S(C)(=O)=O + [O]CBr             3.731
acetoxy          CC(=O)OCOCS(C)(=O)=O        CC(=O)OC[O] + [CH2]S(C)(=O)=O        3.732
methylthio       CSCOCS(C)(=O)=O             CSC[O] + [CH2]S(C)(=O)=O             3.743
carbamoyl        CS(=O)(=O)COCC(N)=O         [CH2]S(C)(=O)=O + NC(=O)C[O]         3.743
methoxy          COCOCS(C)(=O)=O             COC[O] + [CH2]S(C)(=O)=O             3.746
amino            CS(=O)(=O)COCN              [CH2]S(C)(=O)=O + NC[O]              3.763
H                COCS(C)(=O)=O               C[O] + [CH2]S(C)(=O)=O               3.764
tert-butyl       CC(C)(C)COCS(C)(=O)=O       CC(C)(C)C[O] + [CH2]S(C)(=O)=O       3.764
acetyl           CC(=O)COCS(C)(=O)=O         CC(=O)C[O] + [CH2]S(C)(=O)=O         3.773
mercapto         CS(=O)(=O)COCS              [CH2]S(C)(=O)=O + [O]CS              3.777
ethyl            CCCOCS(C)(=O)=O             CCC[O] + [CH2]S(C)(=O)=O             3.777
formyl           CS(=O)(=O)COCC=O            [CH2]S(C)(=O)=O + [O]CC=O            3.779
trifluoromethyl  CS(=O)(=O)COCC(F)(F)F       [CH2]S(C)(=O)=O + [O]CC(F)(F)F       3.780
dimethylamino    CN(C)COCS(C)(=O)=O          CN(C)C[O] + [CH2]S(C)(=O)=O          3.781
isopropyl        CC(C)COCS(C)(=O)=O          CC(C)C[O] + [CH2]S(C)(=O)=O          3.781
cyclopropyl      CS(=O)(=O)COCC1CC1          [CH2]S(C)(=O)=O + [O]CC1CC1          3.781
methyl           CCOCS(C)(=O)=O              CC[O] + [CH2]S(C)(=O)=O              3.784
4-cyanophenyl    CS(=O)(=O)COCc1ccc(C#N)cc1  [CH2]S(C)(=O)=O + N#Cc1ccc(C[O])cc1  3.790
aminomethyl      CS(=O)(=O)COCCN             [CH2]S(C)(=O)=O + NCC[O]             3.799
hydroxy          CS(=O)(=O)COCO              [CH2]S(C)(=O)=O + [O]CO              3.810
phenyl           CS(=O)(=O)COCc1ccccc1       [CH2]S(C)(=O)=O + [O]Cc1ccccc1       3.812
vinyl            C=CCOCS(C)(=O)=O            C=CC[O] + [CH2]S(C)(=O)=O            3.813
ethynyl          C#CCOCS(C)(=O)=O            C#CC[O] + [CH2]S(C)(=O)=O            3.824
hydroxymethyl    CS(=O)(=O)COCCO             [CH2]S(C)(=O)=O + [O]CCO             3.827
cyano            CS(=O)(=O)COCC#N            [CH2]S(C)(=O)=O + N#CC[O]            3.829
carboxy          CS(=O)(=O)COCC(=O)O         [CH2]S(C)(=O)=O + [O]CC(=O)O         3.834
methylsulfonyl   CS(=O)(=O)COCS(C)(=O)=O     [CH2]S(C)(=O)=O + CS(=O)(=O)C[O]     3.838
benzyl           CS(=O)(=O)COCCc1ccccc1      [CH2]S(C)(=O)=O + [O]CCc1ccccc1      3.864
acetamido        CC(=O)NCOCS(C)(=O)=O        CC(=O)NC[O] + [CH2]S(C)(=O)=O        3.875
methoxycarbonyl  COC(=O)COCS(C)(=O)=O        COC(=O)C[O] + [CH2]S(C)(=O)=O        3.877

**Deprotonation enthalpy**

substituent      molecule                         product                             deprotonation enthalpy (eV)
cyano            N#Cc1ccc(CC(C#N)C(=O)O)cc1       N#Cc1ccc(C[C-](C#N)C(=O)O)cc1       14.157
trifluoromethyl  N#Cc1ccc(CC(C(=O)O)C(F)(F)F)cc1  N#Cc1ccc(C[C-](C(=O)O)C(F)(F)F)cc1  14.673
difluoromethyl   N#Cc1ccc(CC(C(=O)O)C(F)F)cc1     N#Cc1ccc(C[C-](C(=O)O)C(F)F)cc1     14.682
2-thienyl        N#Cc1ccc(CC(C(=O)O)c2cccs2)cc1   N#Cc1ccc(C[C-](C(=O)O)c2cccs2)cc1   14.693
cyclopropyl      N#Cc1ccc(CC(C(=O)O)C2CC2)cc1     N#Cc1ccc(C[C-](C(=O)O)C2CC2)cc1     15.358
H                N#Cc1ccc(CCC(=O)O)cc1            N#Cc1ccc(C[CH-]C(=O)O)cc1           15.417